Calculated positions (Å), relaxed molecules. Atoms in the order of the SMILES, hydrogens last

**CC(C)[C@H](N)Cc1ccncc1**

{"atoms": ["C", "C", "C", "C", "N", "C", "C", "C", "C", "N", "C", "C", "H", "H", "H", "H", "H", "H", "H", "H", "H", "H", "H", "H", "H", "H", "H", "H"],
 "positions": [[-1.274, -0.535, 2.687], [-0.938, -1.427, 1.499], [0.207, -2.376, 1.832], [-0.683, -0.605, 0.229], [-0.641, -1.503, -0.925], [0.629, 0.185, 0.276], [0.764, 1.1, -0.907], [1.561, 0.779, -2.001], [1.613, 1.648, -3.087], [0.936, 2.796, -3.155], [0.174, 3.101, -2.1], [0.055, 2.3, -0.973], [-1.573, -1.139, 3.545], [-2.091, 0.149, 2.456], [-0.411, 0.058, 2.993], [-1.823, -2.035, 1.281], [-0.094, -3.069, 2.618], [1.076, -1.827, 2.198], [0.505, -2.95, 0.958], [-1.5, 0.127, 0.151], [-0.506, -0.973, -1.777], [-1.528, -1.982, -1.02], [1.462, -0.518, 0.294], [0.659, 0.777, 1.192], [2.137, -0.136, -2.011], [2.23, 1.409, -3.943], [-0.367, 4.037, -2.161], [-0.578, 2.612, -0.154]]}

Bonds of each atom but hydrogen, with their lengths:
C1: C2 1.523, H13 1.091, H14 1.090, H15 1.091
C2: C1 1.523, C3 1.524, C4 1.534, H16 1.096
C3: C2 1.524, H17 1.090, H18 1.091, H19 1.087
C4: C2 1.534, N5 1.463, C6 1.532, H20 1.100
N5: C4 1.463, H21 1.012, H22 1.013
C6: C4 1.532, C7 1.502, H23 1.090, H24 1.091
C7: C6 1.502, C8 1.391, C12 1.395
C8: C7 1.391, C9 1.392, H25 1.081
C9: C8 1.392, N10 1.334, H26 1.082
N10: C9 1.334, C11 1.337
C11: N10 1.337, C12 1.388, H27 1.083
C12: C7 1.395, C11 1.388, H28 1.081

Aromatic bonds: C7:C8, C7:C12, C8:C9, C9:N10, N10:C11, C11:C12

Angles: C1–C2–C3 111°, C1–C2–C4 112°, C3–C2–C4 113°, C2–C4–N5 109°, C2–C4–C6 113°, N5–C4–C6 108°, C4–C6–C7 112°, C6–C7–C8 122°, C6–C7–C12 121°, C8–C7–C12 117°, C7–C8–C9 119°, C8–C9–N10 124°, C9–N10–C11 116°, N10–C11–C12 124°, C7–C12–C11 119°

**Clc1ccc(/N=C/C=C\c2ccncc2)cc1**

{"atoms": ["Cl", "C", "C", "C", "C", "N", "C", "C", "C", "C", "C", "C", "N", "C", "C", "C", "C", "H", "H", "H", "H", "H", "H", "H", "H", "H", "H", "H"],
 "positions": [[-3.558, -0.91, 5.024], [-2.978, -0.987, 3.395], [-2.326, 0.111, 2.851], [-1.855, 0.045, 1.545], [-2.036, -1.113, 0.785], [-1.591, -1.24, -0.545], [-0.464, -0.716, -0.856], [0.034, -0.827, -2.216], [1.147, -0.238, -2.688], [2.002, 0.717, -1.966], [1.484, 1.767, -1.207], [2.358, 2.636, -0.566], [3.687, 2.538, -0.629], [4.179, 1.541, -1.371], [3.392, 0.627, -2.057], [-2.727, -2.19, 1.339], [-3.186, -2.14, 2.646], [-2.197, 1.006, 3.44], [-1.367, 0.907, 1.112], [0.167, -0.223, -0.113], [-0.535, -1.484, -2.86], [1.467, -0.486, -3.692], [0.417, 1.926, -1.142], [1.969, 3.458, 0.023], [5.257, 1.476, -1.423], [3.854, -0.155, -2.643], [-2.89, -3.069, 0.732], [-3.706, -2.978, 3.084]]}

Bonds of each atom but hydrogen, with their lengths:
Cl1: C2 1.731
C2: Cl1 1.731, C3 1.388, C17 1.391
C3: C2 1.388, C4 1.390, H18 1.079
C4: C3 1.390, C5 1.397, H19 1.081
C5: C4 1.397, N6 1.408, C16 1.394
N6: C5 1.408, C7 1.281
C7: N6 1.281, C8 1.453, H20 1.092
C8: C7 1.453, C9 1.345, H21 1.082
C9: C8 1.345, C10 1.471, H22 1.083
C10: C9 1.471, C11 1.395, C15 1.396
C11: C10 1.395, C12 1.389, H23 1.081
C12: C11 1.389, N13 1.334, H24 1.083
N13: C12 1.334, C14 1.337
C14: N13 1.337, C15 1.388, H25 1.081
C15: C10 1.396, C14 1.388, H26 1.081
C16: C5 1.394, C17 1.386, H27 1.081
C17: C2 1.391, C16 1.386, H28 1.079

Double bonds: N6=C7, C8=C9
Aromatic bonds: C2:C3, C2:C17, C3:C4, C4:C5, C5:C16, C10:C11, C10:C15, C11:C12, C12:N13, N13:C14, C14:C15, C16:C17

Angles: Cl1–C2–C3 119°, Cl1–C2–C17 120°, C3–C2–C17 121°, C2–C3–C4 119°, C3–C4–C5 120°, C4–C5–N6 123°, C4–C5–C16 119°, N6–C5–C16 118°, C5–N6–C7 118°, N6–C7–C8 120°, C7–C8–C9 125°, C8–C9–C10 126°, C9–C10–C11 123°, C9–C10–C15 120°, C11–C10–C15 117°, C10–C11–C12 119°, C11–C12–N13 124°, C12–N13–C14 117°, N13–C14–C15 124°, C10–C15–C14 119°, C5–C16–C17 121°, C2–C17–C16 119°

**CSCN(C=O)C[S@](C)=O**

{"atoms": ["C", "S", "C", "N", "C", "O", "C", "S", "C", "O", "H", "H", "H", "H", "H", "H", "H", "H", "H", "H", "H"],
 "positions": [[-0.511, 3.017, 1.038], [-1.825, 1.791, 0.921], [-1.149, 0.774, -0.41], [0.078, 0.084, -0.063], [1.284, 0.512, -0.528], [2.353, 0.019, -0.232], [0.036, -0.96, 0.92], [-0.488, -2.572, 0.246], [0.835, -2.76, -0.946], [-1.726, -2.317, -0.536], [-0.42, 3.578, 0.11], [-0.786, 3.699, 1.838], [0.438, 2.55, 1.29], [-0.951, 1.398, -1.281], [-1.914, 0.043, -0.66], [1.187, 1.361, -1.218], [-0.701, -0.715, 1.685], [1.023, -1.087, 1.363], [1.794, -2.764, -0.431], [0.782, -1.94, -1.658], [0.66, -3.708, -1.449]]}

Bonds of each atom but hydrogen, with their lengths:
C1: S2 1.801, H11 1.088, H12 1.087, H13 1.087
S2: C1 1.801, C3 1.806
C3: S2 1.806, N4 1.450, H14 1.090, H15 1.087
N4: C3 1.450, C5 1.362, C7 1.435
C5: N4 1.362, O6 1.214, H16 1.098
O6: C5 1.214
C7: N4 1.435, S8 1.824, H17 1.090, H18 1.089
S8: C7 1.824, C9 1.791, O10 1.486
C9: S8 1.791, H19 1.089, H20 1.087, H21 1.087
O10: S8 1.486

Double bonds: C5=O6, S8=O10

Angles: C1–S2–C3 99°, S2–C3–N4 114°, C3–N4–C5 121°, C3–N4–C7 119°, C5–N4–C7 119°, N4–C5–O6 125°, N4–C7–S8 113°, C7–S8–C9 97°, C7–S8–O10 106°, C9–S8–O10 106°

**CP(C)/C=C/CCCO**

{"atoms": ["C", "P", "C", "C", "C", "C", "C", "C", "O", "H", "H", "H", "H", "H", "H", "H", "H", "H", "H", "H", "H", "H", "H", "H"],
 "positions": [[1.174, -0.383, 2.658], [1.954, 0.392, 1.184], [3.311, -0.824, 0.928], [0.805, -0.201, -0.09], [0.218, 0.625, -0.965], [-0.743, 0.2, -2.034], [-2.145, 0.795, -1.876], [-2.872, 0.325, -0.626], [-2.382, 0.911, 0.569], [0.25, 0.137, 2.905], [1.85, -0.292, 3.508], [0.955, -1.441, 2.495], [4.031, -0.731, 1.742], [3.824, -0.607, -0.007], [2.938, -1.849, 0.903], [0.589, -1.269, -0.144], [0.434, 1.688, -0.901], [-0.81, -0.89, -2.048], [-0.34, 0.51, -3.002], [-2.094, 1.886, -1.861], [-2.74, 0.51, -2.747], [-2.83, -0.769, -0.565], [-3.922, 0.608, -0.68], [-1.455, 0.672, 0.652]]}

Bonds of each atom but hydrogen, with their lengths:
C1: P2 1.839, H10 1.089, H11 1.090, H12 1.093
P2: C1 1.839, C3 1.840, C4 1.815
C3: P2 1.840, H13 1.091, H14 1.088, H15 1.091
C4: P2 1.815, C5 1.339, H16 1.091
C5: C4 1.339, C6 1.499, H17 1.087
C6: C5 1.499, C7 1.531, H18 1.092, H19 1.093
C7: C6 1.531, C8 1.521, H20 1.092, H21 1.093
C8: C7 1.521, O9 1.418, H22 1.097, H23 1.089
O9: C8 1.418, H24 0.961

Double bond: C4=C5

Angles: C1–P2–C3 98°, C1–P2–C4 99°, C3–P2–C4 99°, P2–C4–C5 122°, C4–C5–C6 125°, C5–C6–C7 114°, C6–C7–C8 114°, C7–C8–O9 114°

**CS(=O)(=O)/C=C/C=N/CF**

{"atoms": ["C", "S", "O", "O", "C", "C", "C", "N", "C", "F", "H", "H", "H", "H", "H", "H", "H", "H"],
 "positions": [[1.009, -1.694, 2.746], [-0.492, -0.875, 2.309], [-0.863, -0.024, 3.4], [-1.404, -1.858, 1.807], [-0.011, 0.163, 0.977], [-0.485, -0.048, -0.252], [-0.158, 0.835, -1.367], [-0.63, 0.586, -2.523], [-0.305, 1.448, -3.605], [0.531, 2.504, -3.27], [1.751, -0.951, 3.027], [0.764, -2.322, 3.6], [1.343, -2.298, 1.908], [0.632, 0.995, 1.239], [-1.14, -0.889, -0.448], [0.488, 1.689, -1.17], [-1.226, 1.873, -4.001], [0.199, 0.866, -4.375]]}

Bonds of each atom but hydrogen, with their lengths:
C1: S2 1.765, H11 1.087, H12 1.088, H13 1.086
S2: C1 1.765, O3 1.433, O4 1.432, C5 1.756
O3: S2 1.433
O4: S2 1.432
C5: S2 1.756, C6 1.334, H14 1.084
C6: C5 1.334, C7 1.459, H15 1.084
C7: C6 1.459, N8 1.273, H16 1.089
N8: C7 1.273, C9 1.421
C9: N8 1.421, F10 1.388, H17 1.089, H18 1.089
F10: C9 1.388

Double bonds: S2=O3, S2=O4, C5=C6, C7=N8

Angles: C1–S2–O3 108°, C1–S2–O4 108°, C1–S2–C5 103°, O3–S2–O4 121°, O3–S2–C5 107°, O4–S2–C5 108°, S2–C5–C6 121°, C5–C6–C7 122°, C6–C7–N8 119°, C7–N8–C9 119°, N8–C9–F10 115°

**C=C[C@H](CC(=O)O)C[C@@H](C=C)C(=O)O**

{"atoms": ["C", "C", "C", "C", "C", "O", "O", "C", "C", "C", "C", "C", "O", "O", "H", "H", "H", "H", "H", "H", "H", "H", "H", "H", "H", "H", "H", "H"],
 "positions": [[1.295, -2.012, 0.942], [1.204, -1.236, -0.137], [-0.081, -0.68, -0.674], [-0.298, -1.133, -2.124], [-0.27, -2.629, -2.267], [0.492, -3.256, -2.954], [-1.222, -3.221, -1.513], [-0.092, 0.85, -0.62], [-0.047, 1.402, 0.806], [0.036, 2.903, 0.803], [1.03, 3.591, 1.361], [-1.307, 1.007, 1.546], [-2.415, 1.017, 1.078], [-1.06, 0.666, 2.825], [2.247, -2.389, 1.285], [0.414, -2.29, 1.505], [2.104, -0.974, -0.687], [-0.908, -1.063, -0.073], [0.477, -0.73, -2.773], [-1.267, -0.771, -2.47], [-1.12, -4.17, -1.651], [0.769, 1.241, -1.168], [-0.993, 1.225, -1.11], [0.807, 0.995, 1.346], [-0.775, 3.421, 0.301], [1.842, 3.088, 1.87], [1.055, 4.67, 1.323], [-1.919, 0.48, 3.226]]}

Bonds of each atom but hydrogen, with their lengths:
C1: C2 1.332, H15 1.080, H16 1.082
C2: C1 1.332, C3 1.500, H17 1.087
C3: C2 1.500, C4 1.535, C8 1.531, H18 1.092
C4: C3 1.535, C5 1.503, H19 1.088, H20 1.091
C5: C4 1.503, O6 1.202, O7 1.351
O6: C5 1.202
O7: C5 1.351, H21 0.964
C8: C3 1.531, C9 1.530, H22 1.093, H23 1.092
C9: C8 1.530, C10 1.503, C12 1.514, H24 1.089
C10: C9 1.503, C11 1.331, H25 1.085
C11: C10 1.331, H26 1.082, H27 1.080
C12: C9 1.514, O13 1.203, O14 1.347
O13: C12 1.203
O14: C12 1.347, H28 0.966

Double bonds: C1=C2, C5=O6, C10=C11, C12=O13

Angles: C1–C2–C3 124°, C2–C3–C4 110°, C2–C3–C8 111°, C4–C3–C8 109°, C3–C4–C5 112°, C4–C5–O6 126°, C4–C5–O7 112°, O6–C5–O7 122°, C3–C8–C9 113°, C8–C9–C10 111°, C8–C9–C12 110°, C10–C9–C12 108°, C9–C10–C11 124°, C9–C12–O13 125°, C9–C12–O14 112°, O13–C12–O14 123°